Electron affinities of radicals (computed, gas phase, 298.15 K, ±0.017 eV)

| radical | anion | electron affinity (eV) |
| --- | --- | --- |
| [O]B(O)C[SiH3] | [O-]B(O)C[SiH3] | 3.226 |